Enthalpies of isomers (computed, isolated molecules, 298.15 K)

C16H24O2S2 (±0.013 eV):

| isomer | relative enthalpy (eV) |
| --- | --- |
| CCO[C@@H]1CSC[C@@H](OC)C[C@H]1CSc1ccccc1 | 0.009 |
| CCO[C@@H]1CSC[C@H](OC)C[C@H]1CSc1ccccc1 | 0.108 |
| CCO[C@@H]1CSC[C@@H](OC)C[C@@H]1CSc1ccccc1 | 0.000 |
| CCO[C@@H]1CSC[C@H](OC)C[C@@H]1CSc1ccccc1 | 0.122 |

C11H10FN3 (±0.03 eV):

| isomer | relative enthalpy (eV) |
| --- | --- |
| N#CCC[C@@](N)(C#N)c1ccc(F)cc1 | 0.594 |
| N#CC[C@@](N)(C#N)Cc1ccc(F)cc1 | 0.538 |
| NCc1ccnc(-c2ccc(F)cc2)n1 | 0.000 |